Vibrations (calculated, gas phase, harmonic)

**CN(c1nnon1)[C@H]1CCC[C@@H]2NCC[C@@H]12, C10H17N5O**

Frequencies (harmonic, cm-1): 44, 64, 76, 93, 119, 148, 182, 195, 215, 258, 324, 326, 331, 345, 395, 458, 497, 529, 567, 626, 630, 685, 742, 758, 795, 806, 815, 840, 871, 882, 905, 917, 926, 949, 995, 1003, 1036, 1050, 1060, 1085, 1094, 1100, 1107, 1140, 1157, 1159, 1176, 1202, 1231, 1249, 1257, 1268, 1279, 1309, 1315, 1332, 1347, 1353, 1357, 1372, 1379, 1391, 1396, 1406, 1444, 1467, 1474, 1486, 1495, 1496, 1498, 1509, 1514, 1523, 1535, 1660, 2978, 2994, 3012, 3034, 3044, 3052, 3057, 3063, 3067, 3080, 3086, 3098, 3102, 3106, 3126, 3170, 3497
Zero-point energy: 178.1 kcal/mol
Entropy at 298.15 K (vibrations below 60 cm^-1 counted as 60): 493.8 J/(mol K)
Rotational constants (GHz): 0.943, 0.384, 0.315

**CN(c1nnon1)[C@H]1CNC[C@H](NN)C1, C7H15N7O**

Frequencies (harmonic, cm-1): 24, 56, 65, 100, 144, 148, 175, 188, 250, 272, 281, 292, 313, 321, 377, 419, 453, 467, 535, 566, 635, 679, 760, 762, 790, 797, 822, 851, 888, 898, 916, 952, 972, 983, 1014, 1035, 1050, 1076, 1092, 1139, 1144, 1154, 1161, 1163, 1193, 1211, 1268, 1286, 1307, 1327, 1332, 1344, 1356, 1371, 1389, 1393, 1406, 1428, 1463, 1482, 1484, 1492, 1499, 1503, 1509, 1514, 1518, 1642, 1674, 2958, 3017, 3024, 3029, 3036, 3067, 3093, 3115, 3116, 3121, 3166, 3453, 3469, 3517, 3586
Zero-point energy: 159.2 kcal/mol
Entropy at 298.15 K (vibrations below 60 cm^-1 counted as 60): 495.3 J/(mol K)
Rotational constants (GHz): 1.108, 0.352, 0.300